Binding of pairs of molecules (calculated, isolated molecules, best geometry found, against the relaxed molecules far apart, machine-learned potential, ±0.1 kcal/mol)

pair: energy gained on contact (kcal/mol)
O[C@@H](Cl)C1CC1 with benzonitrile (N#Cc1ccccc1): 7.9
dimethylamine (CNC) with hydrogen peroxide (OO): 10.2